## Enthalpies of homolysis (calculated, isolated molecules, 298.15 K, ±2 kJ/mol)

### NC(CC=O)C[N+](=O)[O-]

bond: radicals formed, enthalpy of homolysis (kJ/mol)
C-N: [NH2] + O=CC[CH]C[N+](=O)[O-], 364
C-C: N[CH]C[N+](=O)[O-] + [CH2]C=O, 308
C-C: [CH2]C(N)C[N+](=O)[O-] + [CH]=O, 356
C-C: N[CH]CC=O + [CH2][N+](=O)[O-], 348
N-H: [NH]C(CC=O)C[N+](=O)[O-] + [H], 428
C-H: N[C](CC=O)C[N+](=O)[O-] + [H], 375
C-H: NC([CH]C=O)C[N+](=O)[O-] + [H], 387
C-H: NC(C[C]=O)C[N+](=O)[O-] + [H], 379
C-H: NC([CH][N+](=O)[O-])CC=O + [H], 407
C-N: [CH2]C(N)CC=O + O=[N+][O-], 258

### CC(=O)NC1=CCC1

C-C: [CH3] + O=[C]NC1=CCC1, 370
C-N: C[C]=O + [NH]C1=CCC1, 332
C-N: CC([NH])=O + [C]1=CCC1, 472
C-H: [CH2]C(=O)NC1=CCC1 + [H], 409
N-H: CC(=O)[N]C1=CCC1 + [H], 386
C-H: CC(=O)NC1=[C]CC1 + [H], 475
C-H: CC(=O)NC1=C[CH]C1 + [H], 380
C-H: CC(=O)NC1=CC[CH]1 + [H], 384

### CS(=O)(=O)COC(=S)CCF

C-S: [CH3] + O=[S](=O)COC(=S)CCF, 298
C-S: C[S](=O)=O + [CH2]OC(=S)CCF, 277
C-O: [CH2]S(C)(=O)=O + [O]C(=S)CCF, 261
C-O: CS(=O)(=O)C[O] + FCC[C]=S, 396
C-C: CS(=O)(=O)CO[C]=S + [CH2]CF, 384
C-C: [CH2]C(=S)OCS(C)(=O)=O + [CH2]F, 337
C-F: [CH2]CC(=S)OCS(C)(=O)=O + [F], 471
C-H: [CH2]S(=O)(=O)COC(=S)CCF + [H], 438
C-H: CS(=O)(=O)[CH]OC(=S)CCF + [H], 413
C-H: CS(=O)(=O)COC(=S)[CH]CF + [H], 378
C-H: CS(=O)(=O)COC(=S)C[CH]F + [H], 417

### CC1CC(=O)N(C2CC2)C1

C-C: [CH3] + O=C1C[CH]CN1C1CC1, 370
C-N: CC1C[N]C(=O)C1 + [CH]1CC1, 430
C-H: [CH2]C1CC(=O)N(C2CC2)C1 + [H], 426
C-H: C[C]1CC(=O)N(C2CC2)C1 + [H], 403
C-H: CC1[CH]C(=O)N(C2CC2)C1 + [H], 400
C-H: CC1CC(=O)N([C]2CC2)C1 + [H], 423
C-H: CC1CC(=O)N(C2[CH]C2)C1 + [H], 459
C-H: CC1[CH]N(C2CC2)C(=O)C1 + [H], 390

### C#Cc1ccc2cccc(CC)c2c1

C-C: [C]#C + CCc1cccc2cc[c]cc12, 586
C-C: C#Cc1ccc2ccc[c]c2c1 + [CH2]C, 429
C-C: C#Cc1ccc2cccc([CH2])c2c1 + [CH3], 319
C-H: [C]#Cc1ccc2cccc(CC)c2c1 + [H], 542
C-H: C#Cc1[c]cc2cccc(CC)c2c1 + [H], 477
C-H: C#Cc1c[c]c2cccc(CC)c2c1 + [H], 473
C-H: C#Cc1ccc2[c]ccc(CC)c2c1 + [H], 474
C-H: C#Cc1ccc2c[c]cc(CC)c2c1 + [H], 471
C-H: C#Cc1ccc2cc[c]c(CC)c2c1 + [H], 471
C-H: C#Cc1ccc2cccc([CH]C)c2c1 + [H], 362
C-H: C#Cc1ccc2cccc(C[CH2])c2c1 + [H], 424
C-H: C#Cc1[c]c2c(CC)cccc2cc1 + [H], 473

### CCNC(=O)Cc1ccccc1

C-C: [CH3] + [CH2]NC(=O)Cc1ccccc1, 350
C-N: [CH2]C + [NH]C(=O)Cc1ccccc1, 405
C-N: CC[NH] + O=[C]Cc1ccccc1, 411
C-C: CCN[C]=O + [CH2]c1ccccc1, 320
C-C: [CH2]C(=O)NCC + [c]1ccccc1, 419
C-H: [CH2]CNC(=O)Cc1ccccc1 + [H], 428
C-H: C[CH]NC(=O)Cc1ccccc1 + [H], 388
N-H: CC[N]C(=O)Cc1ccccc1 + [H], 455
C-H: CCNC(=O)[CH]c1ccccc1 + [H], 364
C-H: CCNC(=O)Cc1[c]cccc1 + [H], 472
C-H: CCNC(=O)Cc1c[c]ccc1 + [H], 472
C-H: CCNC(=O)Cc1cc[c]cc1 + [H], 473

### Cc1cncc(C=O)c1

C-C: [CH3] + O=Cc1c[c]cnc1, 437
C-C: Cc1c[c]cnc1 + [CH]=O, 413
C-H: [CH2]c1cncc(C=O)c1 + [H], 378
C-H: Cc1[c]ncc(C=O)c1 + [H], 448
C-H: Cc1cn[c]c(C=O)c1 + [H], 450
C-H: Cc1cncc([C]=O)c1 + [H], 381
C-H: Cc1[c]c(C=O)cnc1 + [H], 473

### CCN1CCC(C(F)(F)F)C1

C-C: [CH3] + [CH2]N1CCC(C(F)(F)F)C1, 346
C-N: [CH2]C + FC(F)(F)C1CC[N]C1, 330
C-C: CCN1C[CH]CC1 + F[C](F)F, 416
C-F: CCN1CCC([C](F)F)C1 + [F], 535
C-H: [CH2]CN1CCC(C(F)(F)F)C1 + [H], 425
C-H: C[CH]N1CCC(C(F)(F)F)C1 + [H], 388
C-H: CCN1[CH]CC(C(F)(F)F)C1 + [H], 384
C-H: CCN1C[CH]C(C(F)(F)F)C1 + [H], 414
C-H: CCN1CC[C](C(F)(F)F)C1 + [H], 414
C-H: CCN1[CH]C(C(F)(F)F)CC1 + [H], 379